**Calculated reaction energies (isolated molecules, 298.15 K, ±0.9 kcal/mol)**

reaction: type; heat of reaction (kcal/mol)
Fc1ccc(C(Cl)c2cccc(S)c2)cc1 + Cl ⇌ Fc1ccc(Cc2cccc(S)c2)cc1 + ClCl: reverse of the chlorination of a saturated carbon; 27.8